Relaxed molecules, computed positions (pm). Atoms in no particular order

Positions:
H1 -234.1 -72.8 61.7
H2 -281.1 59.9 -46.5
H3 -1.3 -168.4 8.7
H4 -12.4 -5.9 202.9
H5 255.0 43.3 -219.4
C6 -182.5 120.8 149.2
H7 41.6 157.1 159.8
C8 -209.1 28.1 28.6
H9 -235.5 100.1 241.8
H10 -41.3 -115.4 -154.8
O11 164.3 38.3 -187.9
C12 155.4 -66.8 -95.2
C13 234.0 -35.5 26.4
C14 -33.6 81.1 140.7
H15 142.2 -233.7 -258.4
H16 -196.9 225.3 122.4
N17 297.1 -10.4 120.0
C18 7.7 -85.6 -61.8
S19 231.3 -221.0 -159.3
C20 -58.9 38.5 -6.1
H21 -42.1 123.0 -72.9

Bonds of each atom but hydrogen, with their lengths:
C6: C8 154.4, H9 108.7, C14 154.3, H16 108.8
C8: H1 109.1, H2 108.8, C6 154.4, C20 154.5
O11: H5 96.1, C12 140.4
C12: O11 140.4, C13 148.1, C18 152.6, S19 183.4
C13: C12 148.1, N17 115.6
C14: H4 109.0, C6 154.3, H7 108.6, C20 154.9
N17: C13 115.6
C18: H3 109.1, H10 109.3, C12 152.6, C20 151.5
S19: C12 183.4, H15 133.9
C20: C8 154.5, C14 154.9, C18 151.5, H21 109.0

Triple bond: C13#N17

SMILES: N#C[C@@](O)(S)CC1CCC1

Atoms in the order of the SMILES: N17, C13, C12, O11, S19, C18, C20, C8, C6, C14

---

Positions:
H1 -303.0 -371.6 -60.5
H2 -152.8 -441.0 -119.5
H3 110.8 172.5 -144.6
H4 244.2 306.7 12.7
C5 -204.1 -405.3 -30.4
H6 -12.5 -79.0 79.2
C7 31.7 154.3 -71.4
C8 226.5 99.4 91.2
C9 90.0 157.3 67.7
H10 -145.8 270.9 -7.8
C11 -66.9 268.5 -85.4
O12 -119.7 -188.7 -61.5
H13 244.4 48.0 184.3
H14 277.7 58.2 5.6
H15 210.3 297.5 191.4
C16 206.2 248.5 95.4
H17 18.2 145.5 147.9
H18 -211.7 -484.7 42.9
O19 -63.2 351.8 -172.5
C20 -39.1 26.2 -105.7
H21 -82.0 17.9 -204.8
C22 -127.7 -290.8 28.4
O23 -79.5 -286.7 138.2
C24 -52.1 -75.4 -21.1

Bonds of each atom but hydrogen, with their lengths:
C5: H1 108.7, H2 108.8, H18 108.3, C22 149.7
C7: H3 109.3, C9 150.9, C11 151.5, C20 150.3
C8: C9 150.1, H13 107.8, H14 107.9, C16 150.5
C9: C7 150.9, C8 150.1, C16 150.3, H17 108.3
C11: C7 151.5, H10 110.7, O19 120.6
O12: C22 136.3, C24 138.0
C16: H4 108.0, C8 150.5, C9 150.3, H15 107.9
O19: C11 120.6
C20: C7 150.3, H21 108.3, C24 132.8
C22: C5 149.7, O12 136.3, O23 120.0
O23: C22 120.0
C24: H6 107.9, O12 138.0, C20 132.8

Double bonds: C11=O19, C20=C24, C22=O23

SMILES: CC(=O)O/C=C/[C@@H](C=O)C1CC1

Atoms in the order of the SMILES: C5, C22, O23, O12, C24, C20, C7, C11, O19, C9, C16, C8

---

Positions:
C1 85.8 -36.0 -77.8
O2 38.6 220.5 -235.3
H3 -32.2 62.3 135.7
Cl4 455.1 -292.9 -47.3
H5 -113.3 -4.0 -145.2
O6 -261.5 -103.8 0.6
C7 210.3 21.7 -53.9
C8 190.4 -254.2 -83.2
C9 -105.8 68.0 54.9
H10 219.6 129.1 -44.2
H11 183.9 -361.4 -94.8
H12 -113.5 368.7 -81.6
C13 324.5 -56.8 -44.2
C14 -39.9 46.2 -81.6
H15 -19.2 -220.0 -111.4
C16 313.3 -194.5 -58.9
N17 -100.4 271.3 -59.7
C18 77.1 -174.3 -92.6
C19 -269.8 -29.4 227.3
C20 -218.8 -30.2 86.4
H21 -190.2 -63.0 293.9
C22 -154.8 212.9 52.7
H23 -355.5 -95.3 236.1
H24 421.1 -12.3 -26.2
C25 -24.2 186.1 -138.8
O26 -225.0 268.5 133.2
H27 -295.3 72.5 256.1

Bonds of each atom but hydrogen, with their lengths:
C1: C7 139.3, C14 150.2, C18 139.4
O2: C25 120.2
Cl4: C16 173.0
O6: C20 120.8
C7: C1 139.3, H10 108.2, C13 138.9
C8: H11 108.0, C16 138.8, C18 139.0
C9: H3 109.4, C14 153.1, C20 153.0, C22 153.0
C13: C7 138.9, C16 138.9, H24 107.9
C14: C1 150.2, H5 109.3, C9 153.1, C25 152.0
C16: Cl4 173.0, C8 138.8, C13 138.9
N17: H12 100.7, C22 137.9, C25 139.0
C18: C1 139.4, C8 139.0, H15 108.2
C19: C20 149.8, H21 109.1, H23 108.5, H27 108.9
C20: O6 120.8, C9 153.0, C19 149.8
C22: C9 153.0, N17 137.9, O26 120.4
C25: O2 120.2, C14 152.0, N17 139.0
O26: C22 120.4

Double bonds: O2=C25, O6=C20, C22=O26
Aromatic bonds: C1:C7, C1:C18, C7:C13, C8:C16, C8:C18, C13:C16

SMILES: CC(=O)[C@@H]1C(=O)NC(=O)[C@H]1c1ccc(Cl)cc1

Atoms in the order of the SMILES: C19, C20, O6, C9, C22, O26, N17, C25, O2, C14, C1, C18, C8, C16, Cl4, C13, C7

---

Positions:
H1 -172.3 -83.8 -26.0
C2 -140.9 14.2 6.5
O3 287.5 53.7 56.1
C4 -248.1 98.1 63.8
N5 204.2 -147.1 121.9
H6 -347.7 260.4 245.0
H7 139.3 22.3 -147.3
H8 275.7 -159.5 191.0
H9 140.3 -221.6 101.3
H10 -390.1 317.2 82.8
H11 15.1 153.3 29.3
C12 96.1 -28.6 -60.8
O13 45.6 -155.0 -98.4
H14 71.1 -317.0 -214.5
H15 302.9 -112.8 -193.7
H16 -260.5 399.3 174.3
C17 -14.4 54.9 -4.4
C18 207.8 -37.1 44.1
H19 294.3 -268.6 -292.8
C20 247.1 -199.9 -224.7
C21 -308.7 304.5 153.7
O22 -206.7 221.2 97.7
C23 123.8 -228.0 -183.2
O24 -361.6 59.7 78.6

Bonds of each atom but hydrogen, with their lengths:
C2: H1 107.9, C4 147.7, C17 133.3
O3: C18 121.4
C4: C2 147.7, O22 134.2, O24 120.7
N5: H8 100.2, H9 100.3, C18 134.8
C12: H7 109.3, O13 141.2, C17 149.5, C18 153.5
O13: C12 141.2, C23 136.5
C17: C2 133.3, H11 108.1, C12 149.5
C18: O3 121.4, N5 134.8, C12 153.5
C20: H15 108.0, H19 107.6, C23 133.1
C21: H6 108.6, H10 108.7, H16 108.3, O22 143.1
O22: C4 134.2, C21 143.1
C23: O13 136.5, H14 108.1, C20 133.1
O24: C4 120.7

Double bonds: C2=C17, O3=C18, C4=O24, C20=C23

SMILES: C=CO[C@@H](/C=C/C(=O)OC)C(N)=O

Atoms in the order of the SMILES: C20, C23, O13, C12, C17, C2, C4, O24, O22, C21, C18, N5, O3